**Computed electron affinities of radicals (isolated molecules, 298.15 K, ±0.6 kcal/mol)**

radical,anion,electron affinity (kcal/mol)
O=C([CH]O)c1cccc(C(F)(F)F)c1,O=C([CH-]O)c1cccc(C(F)(F)F)c1,47.6
[O]CC(=O)c1cccc(C(F)(F)F)c1,O=C(C[O-])c1cccc(C(F)(F)F)c1,64.0